A distorted molecule, computed forces (hartree/bohr, ±0.00018) and positions (bohr). Atoms in the order of the SMILES, hydrogens last

# C=C(CO/C=C\C(N)=O)SC

Energy above the relaxed shape: 0.2064 hartree

atom  Fx (hartree/bohr)  Fy (hartree/bohr)  Fz (hartree/bohr)  x (bohr)  y (bohr)  z (bohr)
C1    0.0384             0.0327             -0.0619            -3.810    -5.300    0.874
C2    0.0511             0.0419             -0.0178            -1.891    -3.764    0.915
C3    0.0363             0.0041             0.0086             -0.640    -2.603    -1.483
O4    -0.0631            0.0702             0.0861             -0.652    0.007     -1.328
C5    -0.0219            -0.1076            0.0490             0.122     1.567     -3.162
C6    0.1018             0.0916             -0.1536            1.104     3.688     -2.843
C7    -0.0866            0.0930             0.1839             1.070     5.436     -1.068
N8    0.0118             -0.0593            -0.0011            0.152     4.686     1.296
O9    0.0458             0.0354             -0.0620            1.041     7.736     -1.028
S10   -0.0025            0.0048             0.0088             -0.833    -2.495    3.774
C11   0.0412             0.0933             -0.0019            2.436     -1.960    3.295
H12   -0.0182            -0.0109            -0.0590            -4.660    -5.869    -0.741
H13   -0.0460            -0.0455            0.1094             -4.627    -6.097    2.271
H14   -0.0088            -0.0247            -0.0248            -1.715    -3.010    -3.102
H15   -0.0282            -0.0411            0.0049             1.513     -2.684    -1.729
H16   0.0271             -0.0357            -0.1115            0.548     0.184     -4.312
H17   -0.0408            -0.0435            0.0412             2.292     4.798     -4.629
H18   0.0055             0.0380             0.0026             -0.285    5.681     2.796
H19   -0.0054            -0.0383            -0.0044            -0.755    3.092     1.489
H20   -0.0182            -0.0356            -0.0263            3.169     -0.767    5.043
H21   0.0075             -0.0020            -0.0034            3.485     -3.684    3.079
H22   -0.0268            -0.0608            0.0332             3.100     -0.171    1.745